## Computed conformers of COC(=O)C[C@H](CN)[Si](C)(C)C (gas phase, atoms numbered as in the SMILES, hydrogens last, ±0.4 kJ/mol)

{"conformer": "1", "shape": "C1-O2-C3-O4 2°; O2-C3-C5-C6 152°; C3-C5-C6-C7 -78°; C5-C6-C7-N8 50°; C6-C7-N8-H21 61°", "relative_energy_kj_per_mol": 0.00}
{"conformer": "2", "shape": "C1-O2-C3-O4 0°; O2-C3-C5-C6 -151°; C3-C5-C6-C7 -159°; C5-C6-C7-N8 -180°; C6-C7-N8-H21 -63°", "relative_energy_kj_per_mol": 2.55}
{"conformer": "3", "shape": "C1-O2-C3-O4 -3°; O2-C3-C5-C6 -144°; C3-C5-C6-C7 74°; C5-C6-C7-N8 -52°; C6-C7-N8-H21 -66°", "relative_energy_kj_per_mol": 3.21}
{"conformer": "4", "shape": "C1-O2-C3-O4 -1°; O2-C3-C5-C6 -95°; C3-C5-C6-C7 61°; C5-C6-C7-N8 56°; C6-C7-N8-H21 164°", "relative_energy_kj_per_mol": 3.95}
{"conformer": "5", "shape": "C1-O2-C3-O4 0°; O2-C3-C5-C6 -143°; C3-C5-C6-C7 -161°; C5-C6-C7-N8 64°; C6-C7-N8-H21 52°", "relative_energy_kj_per_mol": 5.94}